# Enthalpies of isomers, calculated (gas phase, 298.15 K, from a machine-learned potential, ±0.01 eV)

## C8H7N3O

isomer: relative enthalpy (eV)
Cc1cc(/C=N\O)ncc1C#N: 0.097
Cc1cc(/C=N/O)ncc1C#N: 0.000

## C10H18OSi

C[Si](C)(C)[C@@H]1C=C[C@@H](CO)C=C1: 0.004
C[Si](C)(C)[C@@H]1C=C[C@H](CO)C=C1: 0.000

## C6H14NP

CP(C)[C@H]1C[C@H]1CN: 0.045
CP(C)[C@H]1C[C@@H]1CN: 0.000

## C12H14O2

CC/C(O)=C\C(=O)Cc1ccccc1: 0.417
CC/C(O)=C/C(=O)Cc1ccccc1: 0.000